Computed effects of one substituent (isolated molecules, 298.15 K, from a machine-learned potential, ±0.02 eV)

Bond dissociation enthalpy:

substituent: molecule | product | bond dissociation enthalpy (eV)
- formyl: O=CCNC(=O)c1ccccc1 | O=CCNC(=O)c1[c]cccc1 + [H] | 4.815
- trifluoromethyl: O=C(NCC(F)(F)F)c1ccccc1 | O=C(NCC(F)(F)F)c1[c]cccc1 + [H] | 4.802
- acetoxy: CC(=O)OCNC(=O)c1ccccc1 | CC(=O)OCNC(=O)c1[c]cccc1 + [H] | 4.813
- amino: NCNC(=O)c1ccccc1 | NCNC(=O)c1[c]cccc1 + [H] | 4.801
- hydroxy: O=C(NCO)c1ccccc1 | O=C(NCO)c1[c]cccc1 + [H] | 4.821
- methylthio: CSCNC(=O)c1ccccc1 | CSCNC(=O)c1[c]cccc1 + [H] | 4.800
- methoxycarbonyl: COC(=O)CNC(=O)c1ccccc1 | COC(=O)CNC(=O)c1[c]cccc1 + [H] | 4.819
- hydroxymethyl: O=C(NCCO)c1ccccc1 | O=C(NCCO)c1[c]cccc1 + [H] | 4.798
- acetyl: CC(=O)CNC(=O)c1ccccc1 | CC(=O)CNC(=O)c1[c]cccc1 + [H] | 4.819
- vinyl: C=CCNC(=O)c1ccccc1 | C=CCNC(=O)c1[c]cccc1 + [H] | 4.801
- ethyl: CCCNC(=O)c1ccccc1 | CCCNC(=O)c1[c]cccc1 + [H] | 4.796
- ethynyl: C#CCNC(=O)c1ccccc1 | C#CCNC(=O)c1[c]cccc1 + [H] | 4.808
- benzyl: O=C(NCCc1ccccc1)c1ccccc1 | O=C(NCCc1ccccc1)c1[c]cccc1 + [H] | 4.808
- carbamoyl: NC(=O)CNC(=O)c1ccccc1 | NC(=O)CNC(=O)c1[c]cccc1 + [H] | 4.805
- chloro: O=C(NCCl)c1ccccc1 | O=C(NCCl)c1[c]cccc1 + [H] | 4.794
- methyl: CCNC(=O)c1ccccc1 | CCNC(=O)c1[c]cccc1 + [H] | 4.796
- mercapto: O=C(NCS)c1ccccc1 | O=C(NCS)c1[c]cccc1 + [H] | 4.812
- aminomethyl: NCCNC(=O)c1ccccc1 | NCCNC(=O)c1[c]cccc1 + [H] | 4.816
- carboxy: O=C(O)CNC(=O)c1ccccc1 | O=C(O)CNC(=O)c1[c]cccc1 + [H] | 4.818
- tert-butyl: CC(C)(C)CNC(=O)c1ccccc1 | CC(C)(C)CNC(=O)c1[c]cccc1 + [H] | 4.791
- cyclopropyl: O=C(NCC1CC1)c1ccccc1 | O=C(NCC1CC1)c1[c]cccc1 + [H] | 4.800
- methoxy: COCNC(=O)c1ccccc1 | COCNC(=O)c1[c]cccc1 + [H] | 4.794
- fluoro: O=C(NCF)c1ccccc1 | O=C(NCF)c1[c]cccc1 + [H] | 4.795
- phenyl: O=C(NCc1ccccc1)c1ccccc1 | O=C(NCc1ccccc1)c1[c]cccc1 + [H] | 4.800
- nitro: O=C(NC[N+](=O)[O-])c1ccccc1 | O=C(NC[N+](=O)[O-])c1[c]cccc1 + [H] | 4.814
- acetamido: CC(=O)NCNC(=O)c1ccccc1 | CC(=O)NCNC(=O)c1[c]cccc1 + [H] | 4.827
- methylsulfonyl: CS(=O)(=O)CNC(=O)c1ccccc1 | CS(=O)(=O)CNC(=O)c1[c]cccc1 + [H] | 4.813
- cyano: N#CCNC(=O)c1ccccc1 | N#CCNC(=O)c1[c]cccc1 + [H] | 4.802
- isopropyl: CC(C)CNC(=O)c1ccccc1 | CC(C)CNC(=O)c1[c]cccc1 + [H] | 4.793
- H: CNC(=O)c1ccccc1 | CNC(=O)c1[c]cccc1 + [H] | 4.796
- bromo: O=C(NCBr)c1ccccc1 | O=C(NCBr)c1[c]cccc1 + [H] | 4.794
- dimethylamino: CN(C)CNC(=O)c1ccccc1 | CN(C)CNC(=O)c1[c]cccc1 + [H] | 4.793

Deprotonation enthalpy:

substituent: molecule | product | deprotonation enthalpy (eV)
- isopropyl: CC(C)CC(O)CO | CC(C)CC([O-])CO | 15.650
- methoxymethyl: COCCC(O)CO | COCCC([O-])CO | 15.836
- methyl: CCC(O)CO | CCC([O-])CO | 15.704
- amino: NCC(O)CO | NCC([O-])CO | 15.655
- hydroxy: OCC(O)CO | [O-]C(CO)CO | 15.642
- trifluoromethyl: OCC(O)CC(F)(F)F | [O-]C(CO)CC(F)(F)F | 15.366
- carboxymethyl: O=C(O)CCC(O)CO | O=C(O)CCC([O-])CO | 15.592
- chloromethyl: OCC(O)CCCl | [O-]C(CO)CCCl | 15.478
- chloro: OCC(O)CCl | [O-]C(CO)CCl | 15.363
- H: CC(O)CO | CC([O-])CO | 15.767
- 4-nitrophenyl: O=[N+]([O-])c1ccc(CC(O)CO)cc1 | O=[N+]([O-])c1ccc(CC([O-])CO)cc1 | 15.130
- isopropenyl: C=C(C)CC(O)CO | C=C(C)CC([O-])CO | 15.592
- 4-methoxyphenyl: COc1ccc(CC(O)CO)cc1 | COc1ccc(CC([O-])CO)cc1 | 15.646
- acetamido: CC(=O)NCC(O)CO | CC(=O)NCC([O-])CO | 15.536
- 2-thienyl: OCC(O)Cc1cccs1 | [O-]C(CO)Cc1cccs1 | 15.440
- propargyl: C#CCCC(O)CO | C#CCCC([O-])CO | 15.604

- nitro: O=C(NC([N+](=O)[O-])C(F)(F)F)c1ccccc1 | O=C([N-]C([N+](=O)[O-])C(F)(F)F)c1ccccc1 | 14.245
- methyl: CC(NC(=O)c1ccccc1)C(F)(F)F | CC([N-]C(=O)c1ccccc1)C(F)(F)F | 14.811
- mercapto: O=C(NC(S)C(F)(F)F)c1ccccc1 | O=C([N-]C(S)C(F)(F)F)c1ccccc1 | 14.481
- amino: NC(NC(=O)c1ccccc1)C(F)(F)F | NC([N-]C(=O)c1ccccc1)C(F)(F)F | 14.657
- acetyl: CC(=O)C(NC(=O)c1ccccc1)C(F)(F)F | CC(=O)C([N-]C(=O)c1ccccc1)C(F)(F)F | 14.564
- bromo: O=C(NC(Br)C(F)(F)F)c1ccccc1 | O=C([N-]C(Br)C(F)(F)F)c1ccccc1 | 14.313
- cyano: N#CC(NC(=O)c1ccccc1)C(F)(F)F | N#CC([N-]C(=O)c1ccccc1)C(F)(F)F | 14.279
- carbamoyl: NC(=O)C(NC(=O)c1ccccc1)C(F)(F)F | NC(=O)C([N-]C(=O)c1ccccc1)C(F)(F)F | 14.400
- methylsulfonyl: CS(=O)(=O)C(NC(=O)c1ccccc1)C(F)(F)F | CS(=O)(=O)C([N-]C(=O)c1ccccc1)C(F)(F)F | 14.193
- methoxycarbonyl: COC(=O)C(NC(=O)c1ccccc1)C(F)(F)F | COC(=O)C([N-]C(=O)c1ccccc1)C(F)(F)F | 14.674
- tert-butyl: CC(C)(C)C(NC(=O)c1ccccc1)C(F)(F)F | CC(C)(C)C([N-]C(=O)c1ccccc1)C(F)(F)F | 14.808
- hydroxy: O=C(NC(O)C(F)(F)F)c1ccccc1 | O=C([N-]C(O)C(F)(F)F)c1ccccc1 | 14.503
- aminomethyl: NCC(NC(=O)c1ccccc1)C(F)(F)F | NCC([N-]C(=O)c1ccccc1)C(F)(F)F | 14.734
- acetoxy: CC(=O)OC(NC(=O)c1ccccc1)C(F)(F)F | CC(=O)OC([N-]C(=O)c1ccccc1)C(F)(F)F | 14.519
- methylthio: CSC(NC(=O)c1ccccc1)C(F)(F)F | CSC([N-]C(=O)c1ccccc1)C(F)(F)F | 14.610
- vinyl: C=CC(NC(=O)c1ccccc1)C(F)(F)F | C=CC([N-]C(=O)c1ccccc1)C(F)(F)F | 14.782
- formyl: O=CC(NC(=O)c1ccccc1)C(F)(F)F | O=CC([N-]C(=O)c1ccccc1)C(F)(F)F | 14.520
- H: O=C(NCC(F)(F)F)c1ccccc1 | O=C([N-]CC(F)(F)F)c1ccccc1 | 14.803
- ethyl: CCC(NC(=O)c1ccccc1)C(F)(F)F | CCC([N-]C(=O)c1ccccc1)C(F)(F)F | 14.831
- carboxy: O=C(NC(C(=O)O)C(F)(F)F)c1ccccc1 | O=C([N-]C(C(=O)O)C(F)(F)F)c1ccccc1 | 14.032
- chloro: O=C(NC(Cl)C(F)(F)F)c1ccccc1 | O=C([N-]C(Cl)C(F)(F)F)c1ccccc1 | 14.401
- dimethylamino: CN(C)C(NC(=O)c1ccccc1)C(F)(F)F | CN(C)C([N-]C(=O)c1ccccc1)C(F)(F)F | 14.757
- ethynyl: C#CC(NC(=O)c1ccccc1)C(F)(F)F | C#CC([N-]C(=O)c1ccccc1)C(F)(F)F | 14.684
- acetamido: CC(=O)NC(NC(=O)c1ccccc1)C(F)(F)F | CC(=O)NC([N-]C(=O)c1ccccc1)C(F)(F)F | 14.440
- hydroxymethyl: O=C(NC(CO)C(F)(F)F)c1ccccc1 | O=C([N-]C(CO)C(F)(F)F)c1ccccc1 | 14.470
- fluoro: O=C(NC(F)C(F)(F)F)c1ccccc1 | O=C([N-]C(F)C(F)(F)F)c1ccccc1 | 14.523
- trifluoromethyl: O=C(NC(C(F)(F)F)C(F)(F)F)c1ccccc1 | O=C([N-]C(C(F)(F)F)C(F)(F)F)c1ccccc1 | 14.450
- cyclopropyl: O=C(NC(C1CC1)C(F)(F)F)c1ccccc1 | O=C([N-]C(C1CC1)C(F)(F)F)c1ccccc1 | 14.820
- methoxy: COC(NC(=O)c1ccccc1)C(F)(F)F | COC([N-]C(=O)c1ccccc1)C(F)(F)F | 14.693
- isopropyl: CC(C)C(NC(=O)c1ccccc1)C(F)(F)F | CC(C)C([N-]C(=O)c1ccccc1)C(F)(F)F | 14.826